Computed proton affinities (gas phase, 298.15 K, ±2 kJ/mol)

O=[N+]([O-])c1cnc(Br)cn1

ion formed	atom	proton affinity (kJ/mol)
O=[N+]([O-])c1cnc(Br)c[nH+]1	N	808.3
O=[N+]([O-])c1c[nH+]c(Br)cn1	N	806.8

N#Cc1nccc(CO)n1

ion formed	atom	proton affinity (kJ/mol)
N#Cc1nccc(CO)[nH+]1	N	865.8
N#Cc1nc(CO)cc[nH+]1	N	856.8
[NH+]#Cc1nccc(CO)n1	N	796.5

COCC=CC(=O)CC(C)=O

ion formed	atom	proton affinity (kJ/mol)
COCC=CC(=[OH+])CC(C)=O	O	906.0
C[OH+]CC=CC(=O)CC(C)=O	O	873.7

O=[N+]([O-])Cc1nnns1

ion formed	atom	proton affinity (kJ/mol)
O=[N+]([O-])Cc1n[nH+]ns1	N	820.4
O=[N+]([O-])Cc1[nH+]nns1	N	805.5
O=[N+]([O-])Cc1nn[nH+]s1	N	795.4

COCOCF

ion formed	atom	proton affinity (kJ/mol)
C[OH+]COCF	O	800.1